Reaction energies, computed (gas phase, 298.15 K, from a machine-learned potential, ±2 kJ/mol)

reaction: type | ΔH (kJ/mol)
NC(=O)NC1CCC1 + O -> NC(=O)O + NC1CCC1: hydrolysis of the C(=O)-N bond | 11
NC(=O)NC1CCC1 + ClCl -> NC(=O)NC1(Cl)CCC1 + Cl: chlorination of a saturated carbon | -142
NC(=O)NC1CCC1 + [H][H] -> CCCCNC(N)=O: opening of the four-membered ring with hydrogen | -140
NC(=O)NC1CCC1 + O -> N + O=C(O)NC1CCC1: hydrolysis of the C(=O)-N bond | -9
CN=CCCCl + C -> CC=NC + CCCl: exchange of groups with methane | 4
CN=CCCCl + [H][H] -> CNCCCCl: hydrogenation of the C=N bond | -88
CN=CCCCl + ClCl -> ClCCC=NCCl + Cl: chlorination of a saturated carbon | -117
CN=CCCCl + C -> C=NC + CCCCl: exchange of groups with methane | 28
NC(Cl)C(=O)NCF + ClCl -> NC(Cl)(Cl)C(=O)NCF + Cl: chlorination of a saturated carbon | -110
NC(Cl)C(=O)NCF + O -> NC(O)C(=O)NCF + Cl: exchange of chlorine for hydroxyl | -7
NC(Cl)C(=O)NCF + C -> CC(N)Cl + O=CNCF: exchange of groups with methane | 19
NC(Cl)C(=O)NCF + O -> NC(Cl)C(=O)O + NCF: hydrolysis of the C(=O)-N bond | 10
C1CCC2NCNC2C1 + ClCl -> ClC1NC2CCCCC2N1 + Cl: chlorination of a saturated carbon | -166
C1CCC2NCNC2C1 + ClCl -> ClC12CCCCC1NCN2 + Cl: chlorination of a saturated carbon | -166
C=CC(CO)SC#N + Br -> CC(Br)C(CO)SC#N: addition of hydrogen bromide to the C=C bond | -74
C=CC(CO)SC#N + OO -> C=CC(CO)S(=O)C#N + O: oxidation of the sulfur atom with hydrogen peroxide | -175
C=CC(CO)SC#N + Cl -> CC(Cl)C(CO)SC#N: addition of hydrogen chloride to the C=C bond | -66
C=CC(CO)SC#N + ClCl -> C=CC(SC#N)C(O)Cl + Cl: chlorination of a saturated carbon | -129
CCOC(=O)COC + ClCl -> COCC(=O)OC(C)Cl + Cl: chlorination of a saturated carbon | -123
CCOC(=O)COC + O -> CCO + COCC(=O)O: hydrolysis of the C(=O)-O bond | 20
CCOC(=O)COC + C -> CC + COCC(=O)OC: exchange of groups with methane | 23
CCOC(=O)COC + ClCl -> CCOC(=O)COCCl + Cl: chlorination of a saturated carbon | -136
O=Cc1ccc(O)cn1 + NO -> ON=Cc1ccc(O)cn1 + O: oxime formation | -53
O=Cc1ccc(O)cn1 + O[N+](=O)[O-] -> O=Cc1ccc(O)c([N+](=O)[O-])n1 + O: nitration of the aromatic ring with nitric acid | -132
O=Cc1ccc(O)cn1 + ClCl -> O=Cc1cc(Cl)c(O)cn1 + Cl: chlorination of the aromatic ring | -124
O=Cc1ccc(O)cn1 + OO -> O=C(O)c1ccc(O)cn1 + O: oxidation of the C(=O)-H group with hydrogen peroxide | -366
FC(F)N1CCCC1 + ClCl -> FC(F)N1CCC(Cl)C1 + Cl: chlorination of a saturated carbon | -124
FC(F)N1CCCC1 + ClCl -> FC(F)N1CCCC1Cl + Cl: chlorination of a saturated carbon | -142
CSc1cc(S)no1 + O[N+](=O)[O-] -> CSc1onc(S)c1[N+](=O)[O-] + O: nitration of the aromatic ring with nitric acid | -113
CSc1cc(S)no1 + ClCl -> Sc1cc(SCCl)on1 + Cl: chlorination of a saturated carbon | -107
CSc1cc(S)no1 + ClCl -> CSc1onc(S)c1Cl + Cl: chlorination of the aromatic ring | -104
CSc1cc(S)no1 + OO -> CS(=O)c1cc(S)no1 + O: oxidation of the sulfur atom with hydrogen peroxide | -193
CCOS(=O)(=O)O + C -> CC + COS(=O)(=O)O: exchange of groups with methane | 26
CCOS(=O)(=O)O + ClCl -> O=S(=O)(O)OCCCl + Cl: chlorination of a saturated carbon | -109
CCOS(=O)(=O)O + ClCl -> CC(Cl)OS(=O)(=O)O + Cl: chlorination of a saturated carbon | -127
CCOS(=O)(=O)O + O -> CCO + O=S(=O)(O)O: hydrolysis of the sulfonate or sulfate | 25
NNc1nc(C=O)ns1 + OO -> NNc1nc(C(=O)O)ns1 + O: oxidation of the C(=O)-H group with hydrogen peroxide | -360
NNc1nc(C=O)ns1 + O -> NNc1nc(C(O)O)ns1: hydration of the carbonyl group | -31
NNc1nc(C=O)ns1 + [H][H] -> NNc1nc(CO)ns1: hydrogenation of the C=O bond | -87
NNc1nc(C=O)ns1 + CN -> CN=Cc1nsc(NN)n1 + O: imine formation with methylamine | -27
CC(=O)NC=CO + [H][H] -> CC(=O)NCCO: hydrogenation of the C=C bond | -93
CC(=O)NC=CO + BrBr -> CC(=O)NC(Br)C(O)Br: addition of bromine to the C=C bond | -103
CC(=O)NC=CO + Cl -> CC(=O)NC(Cl)CO: addition of hydrogen chloride to the C=C bond | -42
CC(=O)NC=CO + C=CC=C -> CC(=O)NC1CC=CCC1O: Diels-Alder reaction with 1,3-butadiene | -151